## Conformers, computed (gas phase, atoms numbered as in the SMILES, hydrogens last, ±0.4 kJ/mol)

### C1CC[C@H]2NOC[C@@]23CCC[C@@H]3C1

{"conformer": "1", "shape": "differs in other angles", "delta_e_kj_per_mol": 0.0}
{"conformer": "2", "shape": "differs in other angles", "delta_e_kj_per_mol": 2.7}
{"conformer": "3", "shape": "differs in other angles", "delta_e_kj_per_mol": 5.5}
{"conformer": "4", "shape": "differs in other angles", "delta_e_kj_per_mol": 9.2}

### ON[C@]12CS[C@H]1OC[C@H]2O[C@@H]1CC[C@H]2CCCC[C@H]21

{"conformer": "1", "shape": "H20-O1-N2-C3 124°; O1-N2-C3-C4 44°; C8-C9-O10-C11 -76°; C9-O10-C11-C12 -78°; C13 on C14 equatorial; C11 on C19 axial", "delta_e_kj_per_mol": 0.0}
{"conformer": "2", "shape": "H20-O1-N2-C3 -125°; O1-N2-C3-C4 64°; C8-C9-O10-C11 -88°; C9-O10-C11-C12 -81°; C13 on C14 axial; C11 on C19 equatorial", "delta_e_kj_per_mol": 1.4}
{"conformer": "3", "shape": "H20-O1-N2-C3 125°; O1-N2-C3-C4 -78°; C8-C9-O10-C11 -154°; C9-O10-C11-C12 -142°; C13 on C14 equatorial; C11 on C19 axial", "delta_e_kj_per_mol": 6.5}
{"conformer": "4", "shape": "H20-O1-N2-C3 130°; O1-N2-C3-C4 162°; C8-C9-O10-C11 -127°; C9-O10-C11-C12 59°; C13 on C14 equatorial; C11 on C19 axial", "delta_e_kj_per_mol": 7.7}
{"conformer": "5", "shape": "H20-O1-N2-C3 128°; O1-N2-C3-C4 163°; C8-C9-O10-C11 -165°; C9-O10-C11-C12 -169°", "delta_e_kj_per_mol": 13.4}

### ON[C@]12CS[C@H]1OC[C@H]2O[C@@H]1CC[C@@H]2CCCC[C@@H]21

{"conformer": "1", "shape": "H20-O1-N2-C3 124°; O1-N2-C3-C4 -82°; C8-C9-O10-C11 -86°; C9-O10-C11-C12 -81°; C13 on C14 equatorial; C11 on C19 axial", "delta_e_kj_per_mol": 0.0}
{"conformer": "2", "shape": "H20-O1-N2-C3 126°; O1-N2-C3-C4 -82°; C8-C9-O10-C11 -151°; C9-O10-C11-C12 -108°; C13 on C14 equatorial; C11 on C19 axial", "delta_e_kj_per_mol": 2.9}
{"conformer": "3", "shape": "H20-O1-N2-C3 -124°; O1-N2-C3-C4 -178°; C8-C9-O10-C11 -102°; C9-O10-C11-C12 -78°", "delta_e_kj_per_mol": 3.1}
{"conformer": "4", "shape": "H20-O1-N2-C3 125°; O1-N2-C3-C4 47°; C8-C9-O10-C11 -160°; C9-O10-C11-C12 -138°; C13 on C14 equatorial; C11 on C19 axial", "delta_e_kj_per_mol": 3.9}
{"conformer": "5", "shape": "H20-O1-N2-C3 124°; O1-N2-C3-C4 -83°; C8-C9-O10-C11 -87°; C9-O10-C11-C12 -81°", "delta_e_kj_per_mol": 7.6}

### ON[C@]12CS[C@H]1OC[C@@H]2O[C@H]1CC[C@@H]2CCCC[C@H]21

{"conformer": "1", "shape": "H20-O1-N2-C3 -126°; O1-N2-C3-C4 69°; C8-C9-O10-C11 88°; C9-O10-C11-C12 79°; C13 on C14 equatorial; C11 on C19 equatorial", "delta_e_kj_per_mol": 0.0}
{"conformer": "2", "shape": "H20-O1-N2-C3 -126°; O1-N2-C3-C4 68°; C8-C9-O10-C11 111°; C9-O10-C11-C12 76°; C13 on C14 equatorial; C11 on C19 equatorial", "delta_e_kj_per_mol": 1.2}
{"conformer": "3", "shape": "H20-O1-N2-C3 -125°; O1-N2-C3-C4 67°; C8-C9-O10-C11 152°; C9-O10-C11-C12 153°; C13 on C14 equatorial; C11 on C19 equatorial", "delta_e_kj_per_mol": 2.4}
{"conformer": "4", "shape": "H20-O1-N2-C3 128°; O1-N2-C3-C4 -68°; C8-C9-O10-C11 143°; C9-O10-C11-C12 154°; C13 on C14 equatorial; C11 on C19 equatorial", "delta_e_kj_per_mol": 3.0}
{"conformer": "5", "shape": "H20-O1-N2-C3 -82°; O1-N2-C3-C4 -52°; C8-C9-O10-C11 83°; C9-O10-C11-C12 80°; C13 on C14 equatorial; C11 on C19 equatorial; hydrogen bond O1-H···O10 2.04 Å", "delta_e_kj_per_mol": 16.9}

### CCC[Si](C)(C)[C@H]1CCN(C)[C@H]1OC

{"conformer": "1", "shape": "C1-C2-C3-Si4 -179°; C2-C3-Si4-C5 61°; C3-Si4-C7-C8 -166°; N10-C12-O13-C14 -62°", "delta_e_kj_per_mol": 0.0}
{"conformer": "2", "shape": "C1-C2-C3-Si4 177°; C2-C3-Si4-C5 -180°; C3-Si4-C7-C8 71°; N10-C12-O13-C14 -67°", "delta_e_kj_per_mol": 5.1}
{"conformer": "3", "shape": "C1-C2-C3-Si4 179°; C2-C3-Si4-C5 58°; C3-Si4-C7-C8 -48°; N10-C12-O13-C14 -67°", "delta_e_kj_per_mol": 5.7}
{"conformer": "4", "shape": "C1-C2-C3-Si4 68°; C2-C3-Si4-C5 143°; C3-Si4-C7-C8 76°; N10-C12-O13-C14 -62°", "delta_e_kj_per_mol": 7.1}

### CCC[Si](C)(C)[C@H]1CCN(C)[C@@H]1OC

{"conformer": "1", "shape": "C1-C2-C3-Si4 180°; C2-C3-Si4-C5 -62°; C3-Si4-C7-C8 179°; N10-C12-O13-C14 -63°", "delta_e_kj_per_mol": 0.0}
{"conformer": "2", "shape": "C1-C2-C3-Si4 179°; C2-C3-Si4-C5 -64°; C3-Si4-C7-C8 56°; N10-C12-O13-C14 -63°", "delta_e_kj_per_mol": 0.4}
{"conformer": "3", "shape": "C1-C2-C3-Si4 179°; C2-C3-Si4-C5 -63°; C3-Si4-C7-C8 60°; N10-C12-O13-C14 67°", "delta_e_kj_per_mol": 1.5}
{"conformer": "4", "shape": "C1-C2-C3-Si4 64°; C2-C3-Si4-C5 -84°; C3-Si4-C7-C8 -55°; N10-C12-O13-C14 -51°", "delta_e_kj_per_mol": 3.0}
{"conformer": "5", "shape": "C1-C2-C3-Si4 -62°; C2-C3-Si4-C5 81°; C3-Si4-C7-C8 -179°; N10-C12-O13-C14 67°", "delta_e_kj_per_mol": 3.2}